Conformers, computed (isolated molecules, atoms numbered as in the SMILES, hydrogens last, machine-learned potential, ±0.004 eV):

**NC/C=C/C(=O)C[N+](=O)[O-]**

{"conformer": "1", "shape": "H11-N1-C2-C3 -171°; N1-C2-C3-C4 4°; C3-C4-C5-O6 -168°; C4-C5-C7-N8 57°; C5-C7-N8-O9 -128°", "energy_above_the_lowest_ev": 0.000}
{"conformer": "2", "shape": "H11-N1-C2-C3 60°; N1-C2-C3-C4 0°; C3-C4-C5-O6 167°; C4-C5-C7-N8 -56°; C5-C7-N8-O9 127°", "energy_above_the_lowest_ev": 0.004}
{"conformer": "3", "shape": "H11-N1-C2-C3 -170°; N1-C2-C3-C4 6°; C3-C4-C5-O6 168°; C4-C5-C7-N8 -57°; C5-C7-N8-O9 127°", "energy_above_the_lowest_ev": 0.011}
{"conformer": "4", "shape": "H11-N1-C2-C3 60°; N1-C2-C3-C4 0°; C3-C4-C5-O6 -180°; C4-C5-C7-N8 -180°; C5-C7-N8-O9 -90°", "energy_above_the_lowest_ev": 0.017}
{"conformer": "5", "shape": "H11-N1-C2-C3 -170°; N1-C2-C3-C4 4°; C3-C4-C5-O6 179°; C4-C5-C7-N8 180°; C5-C7-N8-O9 89°", "energy_above_the_lowest_ev": 0.018}

**NC/C=C\C(=O)C[N+](=O)[O-]**

{"conformer": "1", "shape": "H11-N1-C2-C3 -73°; N1-C2-C3-C4 163°; C3-C4-C5-O6 13°; C4-C5-C7-N8 26°; C5-C7-N8-O9 -101°", "energy_above_the_lowest_ev": 0.000}
{"conformer": "2", "shape": "H11-N1-C2-C3 -72°; N1-C2-C3-C4 173°; C3-C4-C5-O6 5°; C4-C5-C7-N8 -17°; C5-C7-N8-O9 -80°", "energy_above_the_lowest_ev": 0.009}
{"conformer": "3", "shape": "H11-N1-C2-C3 -168°; N1-C2-C3-C4 -89°; C3-C4-C5-O6 24°; C4-C5-C7-N8 31°; C5-C7-N8-O9 -102°", "energy_above_the_lowest_ev": 0.022}
{"conformer": "4", "shape": "H11-N1-C2-C3 -161°; N1-C2-C3-C4 14°; C3-C4-C5-O6 -112°; C4-C5-C7-N8 0°; C5-C7-N8-O9 77°", "energy_above_the_lowest_ev": 0.032}